Bond lengths and angles (computed, isolated molecules, atoms numbered as in the SMILES, hydrogens last)

FC1=CCC1:

bond   length (Å)
F1-C2  1.329
C2=C3  1.332
C3-C4  1.522
C4-C5  1.567
C5-C2  1.495

angle     value (degrees)
F1-C2-C3  133.3
F1-C2-C5  128.7
C3-C2-C5  98.0
C2-C3-C4  91.0
C3-C4-C5  87.5
C4-C5-C2  83.5

FC(F)C1=C[C@@H](F)C1:

bond   length (Å)
F1-C2  1.359
C2-F3  1.361
C2-C4  1.481
C4=C5  1.339
C5-C6  1.507
C6-F7  1.378
C6-C8  1.554
C8-C4  1.515

angle     value (degrees)
F1-C2-F3  106.8
F1-C2-C4  109.9
F3-C2-C4  109.9
C2-C4-C5  132.9
C2-C4-C8  131.6
C5-C4-C8  95.4
C4-C5-C6  92.5
C5-C6-F7  115.9
C5-C6-C8  87.4
F7-C6-C8  115.0
C6-C8-C4  84.3

F[C@@H]1C=C(C2CCC2)C1:

bond   length (Å)
F1-C2  1.386
C2-C3  1.501
C3=C4  1.344
C4-C5  1.475
C5-C6  1.552
C6-C7  1.543
C7-C8  1.543
C4-C9  1.523
C9-C2  1.551
C8-C5  1.551

angle     value (degrees)
F1-C2-C3  116.1
F1-C2-C9  114.5
C3-C2-C9  87.2
C2-C3-C4  93.4
C3-C4-C5  135.2
C3-C4-C9  94.3
C5-C4-C9  130.5
C4-C5-C6  118.6
C4-C5-C8  118.5
C6-C5-C8  87.4
C5-C6-C7  88.4
C6-C7-C8  88.0
C7-C8-C5  88.4
C4-C9-C2  84.8

F[C@@H]1C=C(c2ccco2)C1:

bond    length (Å)
F1-C2   1.384
C2-C3   1.502
C3=C4   1.348
C4-C5   1.433
C5:C6   1.364
C6:C7   1.428
C7:C8   1.356
C8:O9   1.357
C4-C10  1.516
C10-C2  1.552
O9:C5   1.365

angle      value (degrees)
F1-C2-C3   115.9
F1-C2-C10  114.4
C3-C2-C10  87.4
C2-C3-C4   92.9
C3-C4-C5   135.2
C3-C4-C10  94.7
C5-C4-C10  130.0
C4-C5-C6   132.0
C4-C5-O9   118.0
C6-C5-O9   110.0
C5-C6-C7   106.4
C6-C7-C8   105.9
C7-C8-O9   110.9
C8-O9-C5   106.8

FCC1=C[C@@H](CF)C1:

bond   length (Å)
F1-C2  1.392
C2-C3  1.480
C3=C4  1.341
C4-C5  1.515
C5-C6  1.503
C6-F7  1.390
C5-C8  1.564
C8-C3  1.515

angle     value (degrees)
F1-C2-C3  109.8
C2-C3-C4  134.2
C2-C3-C8  131.2
C4-C3-C8  94.5
C3-C4-C5  94.0
C4-C5-C6  116.1
C4-C5-C8  86.0
C6-C5-C8  113.9
C5-C6-F7  109.9
C5-C8-C3  85.5

FCC1=C[C@@H](Cl)C1:

bond    length (Å)
F1-C2   1.390
C2-C3   1.481
C3=C4   1.341
C4-C5   1.503
C5-Cl6  1.784
C5-C7   1.557
C7-C3   1.516

angle      value (degrees)
F1-C2-C3   109.6
C2-C3-C4   134.0
C2-C3-C7   131.3
C4-C3-C7   94.7
C3-C4-C5   93.4
C4-C5-Cl6  115.7
C4-C5-C7   86.9
Cl6-C5-C7  115.3
C5-C7-C3   84.8